## Enthalpies of isomers, computed (isolated molecules, 298.15 K)

### C5H10N2O2 (±0.19 kcal/mol)

isomer: ΔH relative to the lowest isomer listed (kcal/mol)
NC(=O)C[C@H](N)[C@H]1CO1: 0.3
NC(=O)C[C@H](N)[C@@H]1CO1: 0.0

### C11H15ClN6S2 (±0.3 kcal/mol)

NC[C@H]1c2c[nH]cc2CC[C@@]1(S)[C@@H](Cl)Nc1nnns1: 3.8
NC[C@H]1c2c[nH]cc2CC[C@]1(S)[C@@H](Cl)Nc1nnns1: 1.6
NC[C@H]1c2c[nH]cc2CC[C@@]1(S)[C@H](Cl)Nc1nnns1: 0.8
NC[C@H]1c2c[nH]cc2CC[C@]1(S)[C@H](Cl)Nc1nnns1: 0.0

### C8H9N (±0.19 kcal/mol)

C=C(C#N)/C=C\C1CC1: 1.4
C=C(C#N)/C=C/C1CC1: 0.0

### C10H11NO4 (±0.7 kcal/mol)

O=N[C@H](CCC(=O)O)Oc1ccccc1: 69.0
O=C(O)CCCc1ccc([N+](=O)[O-])cc1: 67.2
COCOC(=O)c1cccc(C(N)=O)c1: 13.3
COC(=O)COC(=O)c1cccc(N)c1: 12.4
O=C(O)CC(=O)NCOc1ccccc1: 8.7
O=C(O)CNC(=O)OCc1ccccc1: 0.0